Computed conformers (gas phase, atoms numbered as in the SMILES, hydrogens last, machine-learned potential, ±0.004 eV):

C#CCC/N=C(\CC(F)F)OC

{"conformer": "1", "shape": "C2-C3-C4-N5 -67°; C3-C4-N5-C6 105°; N5-C6-C7-C8 104°; C6-C7-C8-F9 -66°; N5-C6-O11-C12 0°", "relative_energy_ev": 0.000}
{"conformer": "2", "shape": "C2-C3-C4-N5 -179°; C3-C4-N5-C6 178°; N5-C6-C7-C8 109°; C6-C7-C8-F9 -64°; N5-C6-O11-C12 -1°", "relative_energy_ev": 0.037}
{"conformer": "3", "shape": "C2-C3-C4-N5 180°; C3-C4-N5-C6 174°; N5-C6-C7-C8 -107°; C6-C7-C8-F9 63°; N5-C6-O11-C12 2°", "relative_energy_ev": 0.038}
{"conformer": "4", "shape": "C2-C3-C4-N5 -68°; C3-C4-N5-C6 109°; N5-C6-C7-C8 89°; C6-C7-C8-F9 -63°; N5-C6-O11-C12 -1°", "relative_energy_ev": 0.065}

CC/C(=N\CCCl)OC

{"conformer": "1", "shape": "C1-C2-C3-N4 85°; C3-N4-C5-C6 113°; N4-C5-C6-Cl7 -70°; C2-C3-O8-C9 178°", "relative_energy_ev": 0.000}
{"conformer": "2", "shape": "C1-C2-C3-N4 94°; C3-N4-C5-C6 -129°; N4-C5-C6-Cl7 69°; C2-C3-O8-C9 176°", "relative_energy_ev": 0.005}
{"conformer": "3", "shape": "C1-C2-C3-N4 95°; C3-N4-C5-C6 -173°; N4-C5-C6-Cl7 180°; C2-C3-O8-C9 177°", "relative_energy_ev": 0.018}
{"conformer": "4", "shape": "C1-C2-C3-N4 -179°; C3-N4-C5-C6 115°; N4-C5-C6-Cl7 -69°; C2-C3-O8-C9 -179°", "relative_energy_ev": 0.038}
{"conformer": "5", "shape": "C1-C2-C3-N4 106°; C3-N4-C5-C6 -98°; N4-C5-C6-Cl7 -175°; C2-C3-O8-C9 177°", "relative_energy_ev": 0.046}

N#C[C@@H](O)C(=O)OCC(=O)O

{"conformer": "1", "shape": "C2-C3-O4-H13 110°; C2-C3-C5-O6 -117°; C3-C5-O7-C8 177°; C5-O7-C8-C9 -74°; O7-C8-C9-O10 -1°; hydrogen bond O4-H···O6 2.08 Å", "relative_energy_ev": 0.000}
{"conformer": "2", "shape": "C2-C3-O4-H13 103°; C2-C3-C5-O6 -114°; C3-C5-O7-C8 -175°; C5-O7-C8-C9 72°; O7-C8-C9-O10 0°; hydrogen bond O4-H···O6 2.11 Å", "relative_energy_ev": 0.035}
{"conformer": "3", "shape": "C2-C3-O4-H13 104°; C2-C3-C5-O6 -114°; C3-C5-O7-C8 -180°; C5-O7-C8-C9 -73°; O7-C8-C9-O10 172°; hydrogen bond O4-H···O6 2.10 Å", "relative_energy_ev": 0.053}
{"conformer": "4", "shape": "C2-C3-O4-H13 99°; C2-C3-C5-O6 -109°; C3-C5-O7-C8 -175°; C5-O7-C8-C9 73°; O7-C8-C9-O10 -174°; hydrogen bond O4-H···O6 2.12 Å", "relative_energy_ev": 0.053}
{"conformer": "5", "shape": "C2-C3-O4-H13 99°; C2-C3-C5-O6 -109°; C3-C5-O7-C8 -177°; C5-O7-C8-C9 -172°; O7-C8-C9-O10 5°; hydrogen bond O4-H···O6 2.12 Å", "relative_energy_ev": 0.101}

C#Cc1ccc(-c2ccco2)o1

{"conformer": "1", "shape": "C5-C6-C7-C8 179°", "relative_energy_ev": 0.000}
{"conformer": "2", "shape": "C5-C6-C7-C8 0°", "relative_energy_ev": 0.079}

O=C(Nc1ccc[nH]1)c1ccsn1

{"conformer": "1", "shape": "O1-C2-N3-C4 0°; C2-N3-C4-C5 -180°; O1-C2-C9-C10 0°; hydrogen bond N8-H···O1 2.05 Å", "relative_energy_ev": 0.000}
{"conformer": "2", "shape": "O1-C2-N3-C4 0°; C2-N3-C4-C5 0°; O1-C2-C9-C10 0°", "relative_energy_ev": 0.233}
{"conformer": "3", "shape": "O1-C2-N3-C4 0°; C2-N3-C4-C5 -178°; O1-C2-C9-C10 154°; hydrogen bond N8-H···O1 2.03 Å", "relative_energy_ev": 0.338}

C=C[C@@H](S/C=C/CC#N)c1cccs1

{"conformer": "1", "shape": "C1-C2-C3-S4 112°; C2-C3-S4-C5 -61°; C3-S4-C5-C6 -152°; C5-C6-C7-C8 -6°; C2-C3-C10-C11 -72°", "relative_energy_ev": 0.000}
{"conformer": "2", "shape": "C1-C2-C3-S4 111°; C2-C3-S4-C5 174°; C3-S4-C5-C6 152°; C5-C6-C7-C8 7°; C2-C3-C10-C11 120°", "relative_energy_ev": 0.001}
{"conformer": "3", "shape": "C1-C2-C3-S4 117°; C2-C3-S4-C5 69°; C3-S4-C5-C6 -150°; C5-C6-C7-C8 -6°; C2-C3-C10-C11 12°", "relative_energy_ev": 0.003}
{"conformer": "4", "shape": "C1-C2-C3-S4 -119°; C2-C3-S4-C5 -171°; C3-S4-C5-C6 -148°; C5-C6-C7-C8 -2°; C2-C3-C10-C11 -84°", "relative_energy_ev": 0.020}